## Computed enthalpies of homolysis (gas phase, 298.15 K, some bonds left out, ±0.5 kcal/mol)

### Clc1ccc(C2CCN=N2)cc1

| bond | radicals formed | enthalpy of homolysis (kcal/mol) |
| --- | --- | --- |
| C-Cl | [Cl] + [c]1ccc(C2CCN=N2)cc1 | 97.0 |
| C-C | Clc1cc[c]cc1 + [CH]1CCN=N1 | 89.2 |
| C-H | Clc1[c]cc(C2CCN=N2)cc1 + [H] | 114.4 |
| C-H | Clc1c[c]c(C2CCN=N2)cc1 + [H] | 112.9 |
| C-H | Clc1ccc([C]2CCN=N2)cc1 + [H] | 76.0 |
| C-H | Clc1ccc(C2[CH]CN=N2)cc1 + [H] | 98.7 |
| C-H | Clc1ccc(C2C[CH]N=N2)cc1 + [H] | 86.3 |

### CP(C)CC(=O)OC(=O)CN

| bond | radicals formed | enthalpy of homolysis (kcal/mol) |
| --- | --- | --- |
| C-P | [CH3] + C[P]CC(=O)OC(=O)CN | 76.1 |
| C-P | C[P]C + [CH2]C(=O)OC(=O)CN | 71.8 |
| C-C | [CH2]P(C)C + NCC(=O)O[C]=O | 87.2 |
| C-O | CP(C)CC([O])=O + NC[C]=O | 89.5 |
| C-C | CP(C)CC(=O)O[C]=O + [CH2]N | 83.7 |
| C-N | [CH2]C(=O)OC(=O)CP(C)C + [NH2] | 82.2 |
| C-H | [CH2]P(C)CC(=O)OC(=O)CN + [H] | 98.8 |
| C-H | CP(C)[CH]C(=O)OC(=O)CN + [H] | 91.3 |
| C-H | CP(C)CC(=O)OC(=O)[CH]N + [H] | 80.1 |
| N-H | CP(C)CC(=O)OC(=O)C[NH] + [H] | 101.3 |

### O=C(O)CC(=O)SCc1ccco1

| bond | radicals formed | enthalpy of homolysis (kcal/mol) |
| --- | --- | --- |
| C-O | O=[C]CC(=O)SCc1ccco1 + [OH] | 109.7 |
| C-C | O=[C]O + [CH2]C(=O)SCc1ccco1 | 84.5 |
| C-C | [CH2]C(=O)O + O=[C]SCc1ccco1 | 76.4 |
| C-S | O=[C]CC(=O)O + [S]Cc1ccco1 | 76.9 |
| C-S | O=C(O)CC(=O)[S] + [CH2]c1ccco1 | 63.1 |
| C-C | [CH2]SC(=O)CC(=O)O + [c]1ccco1 | 106.2 |
| O-H | [O]C(=O)CC(=O)SCc1ccco1 + [H] | 110.5 |
| C-H | O=C(O)[CH]C(=O)SCc1ccco1 + [H] | 95.1 |
| C-H | O=C(O)CC(=O)S[CH]c1ccco1 + [H] | 84.3 |
| C-H | O=C(O)CC(=O)SCc1[c]cco1 + [H] | 121.0 |
| C-H | O=C(O)CC(=O)SCc1c[c]co1 + [H] | 120.0 |
| C-H | O=C(O)CC(=O)SCc1cc[c]o1 + [H] | 120.0 |